Distorted molecules: computed positions (Å) and forces (eV/Å, ±0.009); atoms in the order of the SMILES, hydrogens last

## OCC/C(=N/O)C1CCC1

Energy above the relaxed shape: 0.21 eV

O1: at (-1.65, -2.13, -2.30); force (0.19, -0.32, 0.36)
C2: at (-2.24, -1.18, -1.46); force (-0.81, 0.11, -0.32)
C3: at (-1.26, -0.12, -1.01); force (0.28, 0.31, -0.49)
C4: at (-0.10, -0.59, -0.22); force (0.02, -1.32, 0.23)
N5: at (-0.09, -1.86, 0.06); force (0.08, 0.75, -0.06)
O6: at (1.03, -2.20, 0.84); force (-0.12, -0.97, 0.00)
C7: at (0.96, 0.35, 0.23); force (0.00, -1.17, 0.62)
C8: at (0.99, 0.73, 1.74); force (1.55, -1.54, 0.66)
C9: at (1.50, 2.09, 1.29); force (-0.54, 0.88, 1.14)
C10: at (0.91, 1.81, -0.07); force (-0.87, 1.72, -1.90)
H11: at (-1.04, -2.60, -1.71); force (0.00, -0.02, -0.31)
H12: at (-3.06, -0.73, -2.04); force (0.43, 0.05, 0.18)
H13: at (-2.73, -1.64, -0.59); force (0.20, -0.09, 0.05)
H14: at (-0.84, 0.39, -1.88); force (-0.16, 0.03, -0.10)
H15: at (-1.77, 0.63, -0.44); force (-0.38, 0.45, 0.28)
H16: at (0.92, -3.17, 0.93); force (0.16, 0.96, -0.04)
H17: at (1.93, -0.08, -0.03); force (0.03, 0.03, -0.01)
H18: at (0.00, 0.76, 2.15); force (-0.58, 0.12, 0.21)
H19: at (1.64, 0.08, 2.41); force (-0.87, 0.90, -0.82)
H20: at (1.14, 2.97, 1.86); force (0.19, -0.29, -0.31)
H21: at (2.58, 2.12, 1.28); force (0.51, 0.01, -0.09)
H22: at (-0.16, 2.17, -0.14); force (1.17, -0.29, 0.13)
H23: at (1.46, 2.20, -0.96); force (-0.48, -0.30, 0.59)

## CC(=O)[C@@H]1C(=O)N[C@H]1N

Energy above the relaxed shape: 0.17 eV

C1: at (0.71, -1.92, -1.62); force (-1.03, 0.86, 0.13)
C2: at (0.14, -1.40, -0.30); force (0.45, -0.45, -1.69)
O3: at (-0.03, -2.13, 0.64); force (-0.23, -0.04, 0.83)
C4: at (-0.14, 0.09, -0.28); force (-0.82, 0.04, -0.46)
C5: at (1.12, 0.93, -0.03); force (-1.76, 0.11, 1.80)
O6: at (2.19, 1.04, -0.52); force (1.83, 0.17, -1.14)
N7: at (0.56, 1.47, 1.12); force (0.28, -0.46, -0.82)
C8: at (-0.66, 0.64, 1.06); force (-0.66, 1.48, -0.85)
N9: at (-1.91, 1.36, 0.96); force (-0.39, -0.33, 1.36)
H10: at (1.04, -2.94, -1.51); force (0.15, -0.30, 0.07)
H11: at (1.53, -1.25, -1.87); force (0.27, -0.03, -0.29)
H12: at (-0.06, -1.84, -2.42); force (0.52, -0.01, 0.51)
H13: at (-0.73, 0.42, -1.18); force (0.58, -0.40, 0.87)
H14: at (1.00, 1.95, 1.87); force (0.19, 0.17, 0.33)
H15: at (-0.73, -0.10, 1.82); force (-0.04, -0.55, 0.53)
H16: at (-1.88, 2.13, 0.31); force (0.20, 0.11, -0.02)
H17: at (-2.24, 1.70, 1.89); force (0.46, -0.37, -1.17)

## C#Cc1cccc(/C=C\c2ccc(C#N)cc2)c1

Energy above the relaxed shape: 0.84 eV

C1: at (2.41, -1.51, 2.98); force (4.60, 1.79, 5.24)
C2: at (1.69, -1.87, 2.15); force (-3.87, -1.27, -4.21)
C3: at (0.72, -2.19, 1.13); force (1.21, 0.26, 0.46)
C4: at (-0.05, -3.31, 1.30); force (-2.76, -0.31, -3.71)
C5: at (-1.01, -3.68, 0.24); force (3.41, 3.27, 1.36)
C6: at (-1.04, -2.87, -0.88); force (-1.29, -1.44, -1.26)
C7: at (-0.21, -1.75, -1.04); force (-0.71, 0.00, -0.59)
C8: at (-0.33, -0.96, -2.28); force (0.09, 1.73, -0.65)
C9: at (-0.32, 0.41, -2.42); force (0.11, -1.77, 1.88)
C10: at (-0.29, 1.40, -1.29); force (0.41, -0.05, -2.24)
C11: at (0.45, 2.60, -1.50); force (0.16, -1.52, 0.28)
C12: at (0.60, 3.51, -0.50); force (-1.74, -0.10, 1.62)
C13: at (-0.20, 3.33, 0.67); force (0.09, -0.30, 0.03)
C14: at (-0.18, 4.33, 1.71); force (0.10, 1.61, 1.85)
N15: at (-0.16, 5.14, 2.57); force (-0.06, -1.92, -2.11)
C16: at (-1.01, 2.18, 0.83); force (0.05, 0.46, 0.35)
C17: at (-1.03, 1.21, -0.16); force (-0.29, 0.69, 0.82)
C18: at (0.66, -1.43, -0.05); force (0.97, 0.95, 0.85)
H19: at (3.11, -1.27, 3.80); force (-1.00, -0.25, -1.19)
H20: at (0.00, -3.90, 2.14); force (0.27, -1.17, 1.91)
H21: at (-1.57, -4.53, 0.36); force (-1.41, -1.83, 0.08)
H22: at (-1.72, -3.16, -1.75); force (0.87, 0.51, 1.24)
H23: at (-0.41, -1.53, -3.21); force (-0.02, 0.06, 0.29)
H24: at (-0.33, 0.79, -3.41); force (-0.02, 0.43, -0.76)
H25: at (1.04, 2.67, -2.38); force (0.24, 0.16, -0.72)
H26: at (1.18, 4.39, -0.57); force (0.56, 0.63, -0.24)
H27: at (-1.62, 2.06, 1.74); force (0.43, 0.21, -0.53)
H28: at (-1.67, 0.35, -0.06); force (-0.05, -0.28, 0.10)
H29: at (1.31, -0.55, -0.10); force (-0.36, -0.55, -0.17)